## Computed tautomers (isolated molecules, 298.15 K, ±0.5 kcal/mol)

tautomer A	tautomer B	ΔH (A to B) (kcal/mol)	ΔG (A to B) (kcal/mol)	B at equilibrium (%)
COC(=O)C1CCCCC1	COC(O)=C1CCCCC1	28.0	27.5	<1